Relaxed molecules, calculated positions (Å). Atoms in no particular order

C1: at (-1.518, -1.892, 1.767)
H2: at (-2.798, -2.907, 3.217)
H3: at (-0.119, 2.668, -2.975)
O4: at (-0.895, -3.570, 3.315)
H5: at (-0.318, 1.365, -0.856)
H6: at (1.875, -1.516, -0.133)
C7: at (-0.118, -1.810, 1.254)
H8: at (1.300, 2.672, 0.481)
H9: at (0.187, -2.786, 0.861)
H10: at (1.488, 1.990, -3.237)
C11: at (0.515, 1.803, -2.781)
C12: at (1.200, -0.685, -0.300)
C13: at (1.237, 2.813, -0.597)
H14: at (2.242, 3.026, -0.968)
H15: at (-2.407, -0.438, 0.522)
H16: at (-3.524, -1.282, 1.743)
C17: at (-1.759, -2.861, 2.848)
H18: at (2.541, 0.390, -1.437)
C19: at (1.543, 0.384, -1.015)
H20: at (0.075, 0.934, -3.271)
O21: at (-0.046, -0.821, 0.246)
C22: at (0.666, 1.571, -1.279)
C23: at (-2.538, -1.158, 1.313)
H24: at (0.559, -1.571, 2.079)
H25: at (0.612, 3.685, -0.796)

Bonds of each atom but hydrogen, with their lengths:
C1: C7 1.493, C17 1.472, C23 1.336
O4: C17 1.211
C7: C1 1.493, H9 1.095, O21 1.414, H24 1.094
C11: H3 1.090, H10 1.091, H20 1.090, C22 1.527
C12: H6 1.084, C19 1.331, O21 1.367
C13: H8 1.089, H14 1.092, C22 1.528, H25 1.091
C17: C1 1.472, H2 1.104, O4 1.211
C19: C12 1.331, H18 1.084, C22 1.499
O21: C7 1.414, C12 1.367
C22: H5 1.091, C11 1.527, C13 1.528, C19 1.499
C23: C1 1.336, H15 1.078, H16 1.083

Double bonds: C1=C23, O4=C17, C12=C19

SMILES: C=C(C=O)CO/C=C\C(C)C

Atoms in the order of the SMILES: C23, C1, C17, O4, C7, O21, C12, C19, C22, C13, C11

---

H1: at (-0.137, -0.977, 1.413)
H2: at (1.536, 1.645, 0.436)
C3: at (0.790, -1.077, -0.523)
N4: at (-1.607, -1.632, 0.119)
N5: at (0.631, 1.305, 0.169)
H6: at (-0.658, 2.446, 2.833)
C7: at (0.524, 0.377, -0.936)
H8: at (-1.967, -0.690, 0.027)
O9: at (-1.593, 1.422, 0.561)
C10: at (0.715, -2.603, -2.711)
H11: at (-1.715, -2.111, -0.765)
C12: at (0.774, -1.920, -1.718)
C13: at (-0.178, 2.784, 1.917)
H14: at (-0.483, 0.463, -1.340)
H15: at (0.883, 2.936, 2.100)
H16: at (-0.632, 3.731, 1.635)
C17: at (-0.457, 1.778, 0.830)
C18: at (-0.218, -1.600, 0.522)
H19: at (1.228, 0.668, -1.714)
H20: at (0.094, -2.606, 0.805)
H21: at (1.790, -1.131, -0.079)
H22: at (0.679, -3.210, -3.581)

Bonds of each atom but hydrogen, with their lengths:
C3: C7 1.535, C12 1.463, C18 1.543, H21 1.095
N4: H8 1.013, H11 1.011, C18 1.447
N5: H2 1.003, C7 1.447, C17 1.358
C7: C3 1.535, N5 1.447, H14 1.088, H19 1.089
O9: C17 1.220
C10: C12 1.207, H22 1.061
C12: C3 1.463, C10 1.207
C13: H6 1.088, H15 1.087, H16 1.087, C17 1.507
C17: N5 1.358, O9 1.220, C13 1.507
C18: H1 1.090, C3 1.543, N4 1.447, H20 1.091

Double bond: O9=C17
Triple bond: C10#C12

SMILES: C#C[C@H](CN)CNC(C)=O

Atoms in the order of the SMILES: C10, C12, C3, C18, N4, C7, N5, C17, C13, O9

---

H1: at (-1.299, 3.536, 1.789)
H2: at (2.642, -0.319, 1.216)
C3: at (-3.009, 2.354, 1.357)
C4: at (2.318, -0.397, 0.189)
H5: at (-3.396, 1.343, 1.282)
C6: at (-3.820, 3.387, 1.135)
C7: at (1.731, -3.208, -1.355)
C8: at (0.949, 0.158, -0.177)
C9: at (-1.550, 2.477, 1.688)
H10: at (-3.458, 4.405, 1.196)
C11: at (0.115, 0.798, 0.855)
H12: at (-0.752, 2.261, -0.362)
C13: at (1.744, -3.798, -2.733)
O14: at (1.190, -1.967, -1.368)
H15: at (-1.347, 1.999, 2.648)
H16: at (0.867, 0.565, -1.175)
C17: at (-0.687, 1.841, 0.637)
C18: at (1.188, -1.315, -0.116)
H19: at (-4.862, 3.243, 0.890)
H20: at (3.092, -0.311, -0.557)
H21: at (1.937, -4.862, -2.665)
H22: at (2.537, -3.324, -3.310)
H23: at (0.747, -1.896, 0.679)
H24: at (0.176, 0.377, 1.856)
O25: at (2.147, -3.739, -0.360)
H26: at (0.802, -3.607, -3.238)

Bonds of each atom but hydrogen, with their lengths:
C3: H5 1.085, C6 1.332, C9 1.501
C4: H2 1.080, C8 1.522, C18 1.487, H20 1.078
C6: C3 1.332, H10 1.082, H19 1.080
C7: C13 1.499, O14 1.354, O25 1.202
C8: C4 1.522, C11 1.473, H16 1.081, C18 1.494
C9: H1 1.093, C3 1.501, H15 1.091, C17 1.501
C11: C8 1.473, C17 1.334, H24 1.088
C13: C7 1.499, H21 1.083, H22 1.089, H26 1.086
O14: C7 1.354, C18 1.412
C17: C9 1.501, C11 1.334, H12 1.086
C18: C4 1.487, C8 1.494, O14 1.412, H23 1.079
O25: C7 1.202

Double bonds: C3=C6, C7=O25, C11=C17

SMILES: C=CC/C=C/[C@H]1C[C@@H]1OC(C)=O

Atoms in the order of the SMILES: C6, C3, C9, C17, C11, C8, C4, C18, O14, C7, C13, O25

---

H1: at (-2.146, 1.262, -0.158)
C2: at (-1.506, 0.392, -0.027)
C3: at (0.843, -0.504, -0.351)
H4: at (-1.472, 0.089, 1.017)
H5: at (1.486, -0.188, 1.560)
C6: at (-0.114, 0.655, -0.550)
Br7: at (0.547, 2.242, 0.381)
H8: at (1.401, -1.764, 1.154)
H9: at (1.798, -0.249, -0.818)
H10: at (0.420, -1.349, -0.897)
N11: at (0.939, -0.872, 1.053)
H12: at (-0.150, 0.940, -1.598)
F13: at (-2.044, -0.654, -0.767)

Bonds of each atom but hydrogen, with their lengths:
C2: H1 1.088, H4 1.088, C6 1.510, F13 1.390
C3: C6 1.516, H9 1.093, H10 1.091, N11 1.455
C6: C2 1.510, C3 1.516, Br7 1.955, H12 1.087
Br7: C6 1.955
N11: C3 1.455, H5 1.012, H8 1.010
F13: C2 1.390

SMILES: NC[C@H](Br)CF

Atoms in the order of the SMILES: N11, C3, C6, Br7, C2, F13